Conformers of C#C[C@@H]1C=C1CC, calculated (gas phase, atoms numbered as in the SMILES, hydrogens last, ±0.1 kcal/mol):

conformer: shape | energy above the lowest (kcal/mol)
1: C4-C5-C6-C7 3° | 0.00
2: C4-C5-C6-C7 -118° | 0.13
3: C4-C5-C6-C7 126° | 0.23

15
C#C[C@@H]1C=C1CC conformer 1, 0.00 kcal/mol
C 2.60 1.54 -1.68
C 1.89 0.59 -1.46
C 1.03 -0.54 -1.19
C -0.46 -0.44 -1.40
C -0.08 -0.42 -0.17
C -0.35 -0.28 1.28
C -1.83 -0.12 1.58
H 3.23 2.38 -1.88
H 1.52 -1.50 -1.32
H -1.22 -0.38 -2.16
H 0.07 -1.15 1.79
H 0.22 0.58 1.64
H -2.39 -0.99 1.24
H -1.99 -0.01 2.65
H -2.23 0.75 1.08

15
C#C[C@@H]1C=C1CC conformer 2, 0.13 kcal/mol
C -1.96 -1.63 1.45
C -0.88 -1.08 1.46
C 0.40 -0.41 1.45
C 0.48 1.09 1.56
C 0.71 0.62 0.38
C 0.97 0.74 -1.07
C -0.14 0.08 -1.89
H -2.90 -2.12 1.45
H 1.21 -1.01 1.85
H 0.35 1.92 2.24
H 1.93 0.25 -1.29
H 1.08 1.79 -1.33
H -0.24 -0.97 -1.62
H 0.09 0.15 -2.95
H -1.09 0.57 -1.70

15
C#C[C@@H]1C=C1CC conformer 3, 0.23 kcal/mol
C -2.66 0.96 -1.74
C -1.70 1.11 -1.02
C -0.55 1.27 -0.16
C 0.83 1.47 -0.75
C 0.60 0.30 -0.25
C 0.97 -1.09 0.08
C 0.79 -1.38 1.57
H -3.50 0.83 -2.38
H -0.78 1.73 0.80
H 1.45 2.17 -1.27
H 0.33 -1.76 -0.50
H 2.00 -1.27 -0.22
H -0.25 -1.20 1.87
H 1.04 -2.41 1.80
H 1.42 -0.73 2.17